Calculated proton affinities of CC(C)c1nc(C2CC2)c[nH]1 (gas phase, 298.15 K, from a machine-learned potential, ±2 kJ/mol)

ion formed	atom	proton affinity (kJ/mol)
CC(C)c1[nH]cc(C2CC2)[nH+]1	N	988